Computed proton affinities (isolated molecules, 298.15 K, ±0.02 eV)

CC1(N(CC(O)N(O)CN)c2cnc(F)nc2)CO1:

{"ion_formed": "CC1(N(CC(O)N(O)C[NH3+])c2cnc(F)nc2)CO1", "atom": "N", "proton_affinity_ev": 9.916}
{"ion_formed": "CC1(N(CC(O)N(O)CN)c2cnc(F)[nH+]c2)CO1", "atom": "N", "proton_affinity_ev": 9.681}
{"ion_formed": "CC1(N(CC(O)[NH+](O)CN)c2cnc(F)nc2)CO1", "atom": "N", "proton_affinity_ev": 9.645}
{"ion_formed": "CC1([NH+](CC(O)N(O)CN)c2cnc(F)nc2)CO1", "atom": "N", "proton_affinity_ev": 9.568}

CC1(N)CC(C(=O)c2ccnc(NCC(N)=O)c2)CS1:

{"ion_formed": "CC1(N)CC(C(=O)c2cc[nH+]c(NCC(N)=O)c2)CS1", "atom": "N", "proton_affinity_ev": 10.191}
{"ion_formed": "CC1([NH3+])CC(C(=O)c2ccnc(NCC(N)=O)c2)CS1", "atom": "N", "proton_affinity_ev": 10.174}
{"ion_formed": "CC1(N)CC(C(=O)c2ccnc([NH2+]CC(N)=O)c2)CS1", "atom": "N", "proton_affinity_ev": 9.482}

CC1(N)CC(NN)N1:

{"ion_formed": "CC1(N)CC(NN)[NH2+]1", "atom": "N", "proton_affinity_ev": 10.162}
{"ion_formed": "CC1(N)CC(N[NH3+])N1", "atom": "N", "proton_affinity_ev": 9.948}
{"ion_formed": "CC1([NH3+])CC(NN)N1", "atom": "N", "proton_affinity_ev": 9.848}
{"ion_formed": "CC1(N)CC([NH2+]N)N1", "atom": "N", "proton_affinity_ev": 9.820}

CC1(N)SCCC1Cl:

{"ion_formed": "CC1([NH3+])SCCC1Cl", "atom": "N", "proton_affinity_ev": 9.536}

CC1(N=Cn2cnnc2)CC1S:

{"ion_formed": "CC1(N=Cn2cn[nH+]c2)CC1S", "atom": "N", "proton_affinity_ev": 9.712}
{"ion_formed": "CC1([NH+]=Cn2cnnc2)CC1S", "atom": "N", "proton_affinity_ev": 9.233}
{"ion_formed": "CC1(N=Cn2cnnc2)CC1[SH2+]", "atom": "S", "proton_affinity_ev": 8.322}

CC1(NC(=O)Nc2csnn2)CCC(NNC=O)C1:

{"ion_formed": "CC1(NC(=[OH+])Nc2csnn2)CCC(NNC=O)C1", "atom": "O", "proton_affinity_ev": 10.031}
{"ion_formed": "CC1(NC(=O)Nc2csn[nH+]2)CCC(NNC=O)C1", "atom": "N", "proton_affinity_ev": 9.878}
{"ion_formed": "CC1(NC(=O)Nc2csnn2)CCC([NH2+]NC=O)C1", "atom": "N", "proton_affinity_ev": 9.874}
{"ion_formed": "CC1(NC(=O)Nc2csnn2)CCC(NNC=[OH+])C1", "atom": "O", "proton_affinity_ev": 9.468}
{"ion_formed": "CC1(NC(=O)Nc2cs[nH+]n2)CCC(NNC=O)C1", "atom": "N", "proton_affinity_ev": 9.411}

CC1(NN)OC1NN:

{"ion_formed": "CC1([NH2+]N)OC1NN", "atom": "N", "proton_affinity_ev": 9.794}
{"ion_formed": "CC1(NN)OC1[NH2+]N", "atom": "N", "proton_affinity_ev": 9.745}
{"ion_formed": "CC1(NN)OC1N[NH3+]", "atom": "N", "proton_affinity_ev": 9.719}
{"ion_formed": "CC1(N[NH3+])OC1NN", "atom": "N", "proton_affinity_ev": 9.610}

CC1(NO)CCS1:

{"ion_formed": "CC1([NH2+]O)CCS1", "atom": "N", "proton_affinity_ev": 9.179}